Relaxed molecules, calculated positions (Å). Atoms in the order of the SMILES, hydrogens last

atom x y z
N1 1.282 -0.053 -0.913
C2 0.399 0.887 -0.512
O3 0.266 1.976 -1.032
C4 -0.415 0.531 0.721
O5 -0.320 -0.820 1.121
O6 -1.043 -1.590 0.118
H7 1.242 -0.975 -0.523
H8 1.782 0.106 -1.769
H9 -1.449 0.823 0.550
H10 -0.017 1.095 1.565
H11 -1.727 -1.979 0.674

Bonds of each atom but hydrogen, with their lengths:
N1: C2 1.351, H7 1.002, H8 1.004
C2: N1 1.351, O3 1.214, C4 1.520
O3: C2 1.214
C4: C2 1.520, O5 1.412, H9 1.088, H10 1.090
O5: C4 1.412, O6 1.457
O6: O5 1.457, H11 0.963

Double bond: C2=O3

SMILES: NC(=O)COO


atom x y z
C1 1.467 -3.325 -0.585
C2 1.058 -1.960 -1.067
O3 0.814 -1.744 -2.234
C4 0.987 -0.899 0.011
C5 0.338 0.413 -0.333
N6 -0.080 0.851 -1.441
O7 0.246 1.147 0.804
C8 -0.364 2.427 0.676
C9 -1.880 2.317 0.576
C10 -2.447 1.590 1.712
N11 -2.879 1.006 2.612
H12 1.662 -3.973 -1.433
H13 2.349 -3.259 0.052
H14 0.662 -3.747 0.019
H15 2.010 -0.701 0.344
H16 0.483 -1.314 0.886
H17 0.097 0.155 -2.161
H18 -0.075 2.966 1.574
H19 0.014 2.932 -0.210
H20 -2.147 1.803 -0.345
H21 -2.315 3.316 0.546

Bonds of each atom but hydrogen, with their lengths:
C1: C2 1.504, H12 1.085, H13 1.090, H14 1.091
C2: C1 1.504, O3 1.212, C4 1.514
O3: C2 1.212
C4: C2 1.514, C5 1.504, H15 1.094, H16 1.092
C5: C4 1.504, N6 1.263, O7 1.356
N6: C5 1.263, H17 1.017
O7: C5 1.356, C8 1.424
C8: O7 1.424, C9 1.523, H18 1.086, H19 1.088
C9: C8 1.523, C10 1.463, H20 1.088, H21 1.090
C10: C9 1.463, N11 1.157
N11: C10 1.157

Double bonds: C2=O3, C5=N6
Triple bond: C10#N11

SMILES: CC(=O)CC(=N)OCCC#N